## Computed vibrations of O=C(c1nnn[nH]1)[C@H](/C=N/O)/N=N/c1ccccc1, C10H9N7O2 (isolated molecules, harmonic)

Frequencies (harmonic, cm-1): 15, 28, 36, 51, 61, 96, 103, 121, 169, 189, 202, 245, 290, 311, 322, 364, 414, 426, 449, 486, 503, 533, 607, 622, 625, 647, 699, 708, 739, 750, 782, 820, 857, 926, 942, 949, 982, 996, 1003, 1011, 1012, 1018, 1041, 1046, 1069, 1088, 1098, 1119, 1172, 1174, 1178, 1230, 1243, 1259, 1284, 1319, 1338, 1346, 1387, 1449, 1468, 1489, 1520, 1559, 1570, 1639, 1646, 1702, 1761, 3090, 3153, 3187, 3196, 3204, 3213, 3222, 3654, 3840
Zero-point energy: 527 kJ/mol
Entropy at 298.15 K (vibrations below 60 cm^-1 counted as 60): 553.4 J/(mol K)
Rotational constants (GHz): 0.399, 0.279, 0.186